Conformers, calculated (isolated molecules, atoms numbered as in the SMILES, hydrogens last, from a machine-learned potential, ±0.4 kJ/mol):

CC(=O)C(CO)CO

conformer,shape,energy above the lowest (kJ/mol)
1,C1-C2-C4-C5 -179°; C2-C4-C5-O6 63°; C4-C5-O6-H15 -71°; C2-C4-C7-O8 -52°; C4-C7-O8-H18 -52°; hydrogen bond O6-H···O3 2.14 Å; hydrogen bond O8-H···O6 2.04 Å,0.00
2,C1-C2-C4-C5 -82°; C2-C4-C5-O6 -167°; C4-C5-O6-H15 75°; C2-C4-C7-O8 73°; C4-C7-O8-H18 -64°; hydrogen bond O8-H···O3 2.17 Å,10.60
3,C1-C2-C4-C5 46°; C2-C4-C5-O6 56°; C4-C5-O6-H15 175°; C2-C4-C7-O8 64°; C4-C7-O8-H18 -67°; hydrogen bond O8-H···O3 2.10 Å,14.10
4,C1-C2-C4-C5 84°; C2-C4-C5-O6 -161°; C4-C5-O6-H15 -51°; C2-C4-C7-O8 -179°; C4-C7-O8-H18 173°; hydrogen bond O6-H···O8 1.99 Å,16.72

CC(C)[C@H]1CCC[C@H]1NC(=O)NC(=O)c1[nH]ncc1Br

conformer,shape,energy above the lowest (kJ/mol)
1,C1-C2-C4-C5 -55°; C7-C8-N9-C10 -105°; C8-N9-C10-O11 0°; N9-C10-N12-C13 1°; C10-N12-C13-O14 -1°; hydrogen bond N9-H···O14 1.89 Å,0.00
2,C1-C2-C4-C5 164°; C7-C8-N9-C10 -151°; C8-N9-C10-O11 1°; N9-C10-N12-C13 3°; C10-N12-C13-O14 -1°; hydrogen bond N9-H···O14 1.91 Å,1.15
3,C1-C2-C4-C5 -175°; C7-C8-N9-C10 -90°; C8-N9-C10-O11 -2°; N9-C10-N12-C13 -3°; C10-N12-C13-O14 -2°; hydrogen bond N9-H···O14 1.90 Å,12.04
4,C1-C2-C4-C5 65°; C7-C8-N9-C10 -90°; C8-N9-C10-O11 -4°; N9-C10-N12-C13 -3°; C10-N12-C13-O14 3°; hydrogen bond N9-H···O14 1.91 Å,27.17
5,C1-C2-C4-C5 -176°; C7-C8-N9-C10 -85°; C8-N9-C10-O11 -5°; N9-C10-N12-C13 -170°; C10-N12-C13-O14 5°,29.04

CC(C)[C@H]1CCC[C@@H]1NC(=O)NC(=O)c1[nH]ncc1Br

conformer,shape,energy above the lowest (kJ/mol)
1,C1-C2-C4-C5 -170°; C7-C8-N9-C10 84°; C8-N9-C10-O11 -2°; N9-C10-N12-C13 -3°; C10-N12-C13-O14 1°; hydrogen bond N9-H···O14 1.91 Å,0.00
2,C1-C2-C4-C5 169°; C7-C8-N9-C10 165°; C8-N9-C10-O11 -2°; N9-C10-N12-C13 -2°; C10-N12-C13-O14 1°; hydrogen bond N9-H···O14 1.91 Å,4.77
3,C1-C2-C4-C5 61°; C7-C8-N9-C10 -64°; C8-N9-C10-O11 2°; N9-C10-N12-C13 1°; C10-N12-C13-O14 -2°; hydrogen bond N9-H···O14 1.89 Å,6.93

C#C[C@H](O)/C=C\F

conformer,shape,energy above the lowest (kJ/mol)
1,C2-C3-O4-H10 47°; C2-C3-C5-C6 -114°,0.00
2,C2-C3-O4-H10 -47°; C2-C3-C5-C6 -121°,1.12
3,C2-C3-O4-H10 -55°; C2-C3-C5-C6 -2°,9.54

CC(=O)Oc1cccc(C(=O)NCCl)c1

conformer,shape,energy above the lowest (kJ/mol)
1,C1-C2-O4-C5 -180°; C2-O4-C5-C6 133°; C8-C9-C10-O11 29°; C9-C10-N12-C13 -171°; C10-N12-C13-Cl14 94°,0.00
2,C1-C2-O4-C5 179°; C2-O4-C5-C6 61°; C8-C9-C10-O11 154°; C9-C10-N12-C13 172°; C10-N12-C13-Cl14 -93°,2.35
3,C1-C2-O4-C5 -179°; C2-O4-C5-C6 59°; C8-C9-C10-O11 -22°; C9-C10-N12-C13 -171°; C10-N12-C13-Cl14 86°,2.49
4,C1-C2-O4-C5 178°; C2-O4-C5-C6 56°; C8-C9-C10-O11 -26°; C9-C10-N12-C13 171°; C10-N12-C13-Cl14 -93°,3.95
5,C1-C2-O4-C5 180°; C2-O4-C5-C6 115°; C8-C9-C10-O11 -23°; C9-C10-N12-C13 170°; C10-N12-C13-Cl14 -93°,4.90

CO[C@H]1CCC[C@H](CO)C1

conformer,shape,energy above the lowest (kJ/mol)
1,C1-O2-C3-C4 171°; C6-C7-C8-O9 176°; C7-C8-O9-H24 180°; O2 on C3 axial; C8 on C7 equatorial,0.00
2,C1-O2-C3-C4 169°; C6-C7-C8-O9 176°; C7-C8-O9-H24 -68°; O2 on C3 axial; C8 on C7 equatorial,0.28
3,C1-O2-C3-C4 71°; C6-C7-C8-O9 177°; C7-C8-O9-H24 -61°; O2 on C3 axial; C8 on C7 equatorial,0.75
4,C1-O2-C3-C4 69°; C6-C7-C8-O9 -63°; C7-C8-O9-H24 178°; O2 on C3 axial; C8 on C7 equatorial,1.02
5,C1-O2-C3-C4 162°; C6-C7-C8-O9 -63°; C7-C8-O9-H24 178°; O2 on C3 axial; C8 on C7 equatorial,1.91